Conformers, computed (gas phase, atoms numbered as in the SMILES, hydrogens last, ±0.4 kJ/mol):

C=C(C)c1n[nH]c(N)n1

| conformer | shape | relative energy (kJ/mol) |
| --- | --- | --- |
| 1 | C1-C2-C4-N5 -179°; N6-C7-N8-H16 -43° | 0.0 |
| 2 | C1-C2-C4-N5 -2°; N6-C7-N8-H16 172° | 6.3 |

C=C(C)n1cc(C#N)c(C(=O)C(=O)Nc2nnncc2B(O)O)n1

| conformer | shape | relative energy (kJ/mol) |
| --- | --- | --- |
| 1 | C1-C2-N4-C5 -22°; C6-C9-C10-O11 -151°; C9-C10-C12-O13 13°; C10-C12-N14-C15 -175°; C12-N14-C15-N16 148°; hydrogen bond O23-H···N8 2.13 Å | 0.0 |
| 2 | C1-C2-N4-C5 -173°; C6-C9-C10-O11 -15°; C9-C10-C12-O13 -16°; C10-C12-N14-C15 169°; C12-N14-C15-N16 -151° | 22.2 |
| 3 | C1-C2-N4-C5 -20°; C6-C9-C10-O11 165°; C9-C10-C12-O13 -77°; C10-C12-N14-C15 -22°; C12-N14-C15-N16 0°; hydrogen bond N14-H···O22 2.03 Å | 25.6 |
| 4 | C1-C2-N4-C5 -173°; C6-C9-C10-O11 -17°; C9-C10-C12-O13 -22°; C10-C12-N14-C15 179°; C12-N14-C15-N16 21°; hydrogen bond N14-H···O22 1.97 Å | 35.8 |

C=C(C)n1nc(C(=O)OC)c(Oc2snnc2Br)c1Br

| conformer | shape | relative energy (kJ/mol) |
| --- | --- | --- |
| 1 | C1-C2-N4-N5 136°; N5-C6-C7-O8 4°; C6-C7-O9-C10 180°; C6-C11-O12-C13 -79°; C11-O12-C13-S14 -14° | 0.0 |
| 2 | C1-C2-N4-N5 135°; N5-C6-C7-O8 -174°; C6-C7-O9-C10 -179°; C6-C11-O12-C13 -78°; C11-O12-C13-S14 -6° | 0.3 |
| 3 | C1-C2-N4-N5 -136°; N5-C6-C7-O8 -177°; C6-C7-O9-C10 -180°; C6-C11-O12-C13 63°; C11-O12-C13-S14 -145° | 2.8 |
| 4 | C1-C2-N4-N5 -1°; N5-C6-C7-O8 2°; C6-C7-O9-C10 180°; C6-C11-O12-C13 -78°; C11-O12-C13-S14 -14° | 11.5 |
| 5 | C1-C2-N4-N5 0°; N5-C6-C7-O8 -175°; C6-C7-O9-C10 -180°; C6-C11-O12-C13 -75°; C11-O12-C13-S14 -12° | 11.7 |

C=C([C@]1(CCO)C[C@H](S)CCCC[C@H]1C(=O)OC)[Si](C)(C)C

| conformer | shape | relative energy (kJ/mol) |
| --- | --- | --- |
| 1 | C1-C2-C3-C4 -12°; C2-C3-C4-C5 -65°; C3-C4-C5-O6 -102°; C4-C5-O6-H29 91°; C7-C8-S9-H33 177° | 0.0 |
| 2 | C1-C2-C3-C4 -16°; C2-C3-C4-C5 -67°; C3-C4-C5-O6 179°; C4-C5-O6-H29 -62°; C7-C8-S9-H33 -177° | 4.0 |
| 3 | C1-C2-C3-C4 -17°; C2-C3-C4-C5 -66°; C3-C4-C5-O6 174°; C4-C5-O6-H29 177°; C7-C8-S9-H33 -60° | 8.9 |
| 4 | C1-C2-C3-C4 -126°; C2-C3-C4-C5 40°; C3-C4-C5-O6 159°; C4-C5-O6-H29 -57°; C7-C8-S9-H33 178° | 18.2 |
| 5 | C1-C2-C3-C4 -155°; C2-C3-C4-C5 63°; C3-C4-C5-O6 -55°; C4-C5-O6-H29 76°; C7-C8-S9-H33 -62° | 22.9 |

C=C([C@]1(CCO)C[C@H](S)CCCC[C@@H]1C(=O)OC)[Si](C)(C)C

| conformer | shape | relative energy (kJ/mol) |
| --- | --- | --- |
| 1 | C1-C2-C3-C4 -66°; C2-C3-C4-C5 -55°; C3-C4-C5-O6 89°; C4-C5-O6-H29 -48°; C7-C8-S9-H33 -180° | 0.0 |
| 2 | C1-C2-C3-C4 -63°; C2-C3-C4-C5 -62°; C3-C4-C5-O6 -177°; C4-C5-O6-H29 177°; C7-C8-S9-H33 -66° | 0.2 |
| 3 | C1-C2-C3-C4 -107°; C2-C3-C4-C5 59°; C3-C4-C5-O6 -77°; C4-C5-O6-H29 63°; C7-C8-S9-H33 -176° | 1.8 |
| 4 | C1-C2-C3-C4 -31°; C2-C3-C4-C5 -50°; C3-C4-C5-O6 -59°; C4-C5-O6-H29 -59°; C7-C8-S9-H33 169° | 5.6 |
| 5 | C1-C2-C3-C4 165°; C2-C3-C4-C5 180°; C3-C4-C5-O6 -172°; C4-C5-O6-H29 68°; C7-C8-S9-H33 50° | 7.4 |

C=C([C@]1(CCO)C[C@@H](S)CCCC[C@H]1C(=O)OC)[Si](C)(C)C

| conformer | shape | relative energy (kJ/mol) |
| --- | --- | --- |
| 1 | C1-C2-C3-C4 -109°; C2-C3-C4-C5 50°; C3-C4-C5-O6 54°; C4-C5-O6-H29 48°; C7-C8-S9-H33 60°; hydrogen bond O6-H···O16 1.92 Å | 0.0 |
| 2 | C1-C2-C3-C4 -140°; C2-C3-C4-C5 177°; C3-C4-C5-O6 173°; C4-C5-O6-H29 177°; C7-C8-S9-H33 -53° | 3.3 |
| 3 | C1-C2-C3-C4 -135°; C2-C3-C4-C5 173°; C3-C4-C5-O6 65°; C4-C5-O6-H29 170°; C7-C8-S9-H33 -177° | 5.2 |
| 4 | C1-C2-C3-C4 23°; C2-C3-C4-C5 63°; C3-C4-C5-O6 79°; C4-C5-O6-H29 -177°; C7-C8-S9-H33 174° | 5.6 |
| 5 | C1-C2-C3-C4 88°; C2-C3-C4-C5 -44°; C3-C4-C5-O6 -66°; C4-C5-O6-H29 -176°; C7-C8-S9-H33 -53° | 8.9 |